**Computed reaction energies (gas phase, 298.15 K, from a machine-learned potential, ±0.6 kcal/mol)**

reaction                                                             type                                       ΔH (kcal/mol)
O=C(O)N(F)[SiH3] + CO (methanol) ⇌ COC(=O)N(F)[SiH3] + O (water)     esterification with methanol               -4.7
O=C(O)N(F)[SiH3] + CN (methylamine) ⇌ CNC(=O)N(F)[SiH3] + O (water)  condensation of the acid with methylamine  -10.3
O=C(O)N(O)B(O)O + CN (methylamine) ⇌ CNC(=O)N(O)B(O)O + O (water)    condensation of the acid with methylamine  -10.2
O=C(O)N(O)B(O)O + CO (methanol) ⇌ COC(=O)N(O)B(O)O + O (water)       esterification with methanol               -4.2